Geometry, computed (isolated molecules, Å, at the energy minimum)

12
C2H7FOSi
C 0.854 0.612 -0.058
H -2.133 -1.113 0.486
H 1.527 -1.127 1.010
C 1.410 -0.783 -0.016
H 2.362 -0.837 -0.543
Si -1.815 0.293 0.185
H -2.767 1.163 0.892
H 1.594 1.300 0.354
H 0.665 0.892 -1.098
H -1.896 0.513 -1.274
O -0.321 0.728 0.711
F 0.520 -1.642 -0.649
SMILES: FCCO[SiH3]

22
C8H11FOSi
H -3.946 0.577 -1.518
C 2.736 -1.935 1.161
C -0.264 1.024 0.262
C 0.791 0.010 0.606
H 0.164 2.024 0.180
C 1.425 -2.112 1.589
H -0.557 -1.293 1.648
O -2.216 1.618 -1.852
H 1.150 -3.000 2.142
C 3.074 -0.788 0.451
C -3.502 1.564 -1.379
H -1.042 1.060 1.026
H -1.661 -0.785 -1.241
C 0.462 -1.149 1.311
F -3.519 1.810 -0.016
C 2.109 0.173 0.174
H -0.030 0.568 -2.433
H 3.485 -2.682 1.378
H 2.380 1.064 -0.379
H -4.088 2.343 -1.857
Si -1.042 0.553 -1.366
H 4.091 -0.641 0.114
SMILES: FCO[SiH2]Cc1ccccc1

18
C6H8FNOSi
H -0.482 -1.122 -1.903
H -1.177 2.431 -0.668
C -0.114 -0.879 1.316
C -1.185 -0.431 -2.371
H -1.771 -0.913 -3.149
O -2.044 0.122 -1.449
N 2.244 -0.862 1.770
C 1.230 0.904 0.495
H -1.060 -1.389 1.446
H 3.309 0.724 1.017
H 1.371 1.830 -0.046
Si -1.533 1.080 -0.203
C 2.324 0.283 1.090
C 1.036 -1.423 1.873
H 0.990 -2.351 2.428
H -2.674 1.117 0.721
F -0.428 0.559 -2.967
C -0.034 0.321 0.602
SMILES: FCO[SiH2]c1ccncc1

15
C3H6F4OSi
F 1.640 -1.108 0.564
H -2.060 1.337 -0.993
C 0.358 0.558 -1.957
C 0.736 -1.195 1.543
H -1.257 -0.656 1.995
H 1.416 0.478 -1.707
H -0.972 -1.132 0.305
F 1.260 -0.624 2.626
O -0.372 0.793 0.849
F -0.148 -0.747 -2.085
C -0.579 -0.561 1.148
Si -0.634 1.451 -0.632
H 0.270 1.045 -2.930
H -0.206 2.853 -0.539
F 0.548 -2.491 1.813
SMILES: FC[SiH2]OCC(F)(F)F

19
C6H9FOSSi
O -0.427 -1.592 -1.068
F 2.441 -0.515 0.203
H 0.638 0.504 1.860
H 3.148 -0.338 -1.686
H -1.571 -2.168 0.493
C -2.151 2.122 0.993
C -1.091 -0.094 0.730
C -0.741 -1.486 0.320
Si 0.670 -0.663 -1.847
S -2.554 0.651 0.217
C -0.941 2.047 1.623
H 0.681 -1.136 -3.241
H -2.825 2.960 0.947
H -0.503 2.867 2.170
H 0.109 -1.817 0.920
C -0.331 0.773 1.466
C 2.400 -0.920 -1.144
H 2.702 -1.968 -1.178
H 0.346 0.774 -1.781
SMILES: FC[SiH2]OCc1cccs1

22
C8H9F3OSi
C 1.156 -0.751 1.003
C -0.653 0.817 1.221
H -2.421 0.068 2.214
C -0.868 -1.396 2.077
H 0.252 1.340 -3.637
F -2.143 0.515 -1.767
H 0.794 -2.715 1.842
H -1.036 -0.980 -1.065
C 1.421 1.550 0.014
H 1.437 2.501 0.543
H -1.068 1.798 1.036
F -1.602 -2.324 2.707
Si 0.502 0.660 -2.363
O 0.841 1.818 -1.261
H 2.452 1.213 -0.116
H 1.597 -0.328 -2.454
H 2.154 -0.990 0.660
C 0.639 0.522 0.780
C -1.418 -0.140 1.871
F -1.366 -1.124 -3.024
C -1.077 -0.329 -1.939
C 0.407 -1.724 1.658
SMILES: Fc1ccc(CO[SiH2]C(F)F)cc1